Bond lengths and angles, calculated (isolated molecules, atoms numbered as in the SMILES, hydrogens last)

NNc1nc2c(c(CO[C@@]3(C(F)F)CCCc4[nH]cnc43)n1)CC2:

bond: length (Å)
N1-N2: 1.408
N2-C3: 1.377
C3:N4: 1.357
N4:C5: 1.315
C5:C6: 1.387
C6:C7: 1.376
C7-C8: 1.508
C8-O9: 1.415
O9-C10: 1.435
C10-C11: 1.525
C11-F12: 1.358
C11-F13: 1.354
C10-C14: 1.532
C14-C15: 1.526
C15-C16: 1.533
C16-C17: 1.486
C17:N18: 1.369
N18:C19: 1.365
C19:N20: 1.309
N20:C21: 1.381
C7:N22: 1.349
C6-C23: 1.518
C23-C24: 1.579
N22:C3: 1.333
C24-C5: 1.514
C21-C10: 1.494
C21:C17: 1.367

angle: value (degrees)
N1-N2-C3: 120.6
N2-C3-N4: 114.3
N2-C3-N22: 117.2
N4-C3-N22: 128.4
C3-N4-C5: 110.4
N4-C5-C6: 127.0
N4-C5-C24: 138.9
C6-C5-C24: 94.0
C5-C6-C7: 117.8
C5-C6-C23: 93.2
C7-C6-C23: 148.8
C6-C7-C8: 123.5
C6-C7-N22: 117.6
C8-C7-N22: 118.9

CC(C)CC(=O)/N=C/P(C)C:

bond: length (Å)
C1-C2: 1.523
C2-C3: 1.524
C2-C4: 1.522
C4-C5: 1.506
C5=O6: 1.209
C5-N7: 1.421
N7=C8: 1.277
C8-P9: 1.814
P9-C10: 1.839
P9-C11: 1.828

angle: value (degrees)
C1-C2-C3: 110.7
C1-C2-C4: 110.0
C3-C2-C4: 110.9
C2-C4-C5: 114.3
C4-C5-O6: 124.5
C4-C5-N7: 113.1
O6-C5-N7: 122.3
C5-N7-C8: 116.0
N7-C8-P9: 122.8
C8-P9-C10: 97.6
C8-P9-C11: 99.8
C10-P9-C11: 101.6

CC(C)CC(=O)/N=C\P(C)C:

bond: length (Å)
C1-C2: 1.524
C2-C3: 1.524
C2-C4: 1.523
C4-C5: 1.508
C5=O6: 1.210
C5-N7: 1.409
N7=C8: 1.273
C8-P9: 1.842
P9-C10: 1.839
P9-C11: 1.836

angle: value (degrees)
C1-C2-C3: 110.7
C1-C2-C4: 109.8
C3-C2-C4: 111.1
C2-C4-C5: 114.1
C4-C5-O6: 124.7
C4-C5-N7: 113.4
O6-C5-N7: 121.7
C5-N7-C8: 120.1
N7-C8-P9: 125.3
C8-P9-C10: 98.5
C8-P9-C11: 97.8
C10-P9-C11: 99.9

O=C(O)ON[C@@]1(Cl)C[C@H]2CO[C@H]21:

bond: length (Å)
O1=C2: 1.187
C2-O3: 1.321
C2-O4: 1.385
O4-N5: 1.431
N5-C6: 1.438
C6-Cl7: 1.779
C6-C8: 1.549
C8-C9: 1.549
C9-C10: 1.525
C10-O11: 1.457
O11-C12: 1.438
C12-C6: 1.539
C12-C9: 1.550

angle: value (degrees)
O1-C2-O3: 126.3
O1-C2-O4: 118.6
O3-C2-O4: 115.1
C2-O4-N5: 113.3
O4-N5-C6: 108.2
N5-C6-Cl7: 109.9
N5-C6-C8: 120.3
N5-C6-C12: 113.2
Cl7-C6-C8: 111.5
Cl7-C6-C12: 110.6
C8-C6-C12: 89.8
C6-C8-C9: 89.8
C8-C9-C10: 112.7
C8-C9-C12: 89.4

CN(C)CNS(=O)(=O)CO:

bond: length (Å)
C1-N2: 1.457
N2-C3: 1.459
N2-C4: 1.464
C4-N5: 1.438
N5-S6: 1.637
S6=O7: 1.425
S6=O8: 1.428
S6-C9: 1.798
C9-O10: 1.384

angle: value (degrees)
C1-N2-C3: 110.5
C1-N2-C4: 111.2
C3-N2-C4: 109.7
N2-C4-N5: 113.7
C4-N5-S6: 122.4
N5-S6-O7: 106.4
N5-S6-O8: 105.6
N5-S6-C9: 106.0
O7-S6-O8: 122.6
O7-S6-C9: 108.6
O8-S6-C9: 106.4
S6-C9-O10: 113.6

COC1(SC[C@@H](O)c2cnccn2)CCCCC1:

bond: length (Å)
C1-O2: 1.416
O2-C3: 1.410
C3-S4: 1.845
S4-C5: 1.815
C5-C6: 1.527
C6-O7: 1.410
C6-C8: 1.515
C8:C9: 1.393
C9:N10: 1.335
N10:C11: 1.332
C11:C12: 1.390
C12:N13: 1.331
C3-C14: 1.525
C14-C15: 1.527
C15-C16: 1.524
C16-C17: 1.525
C17-C18: 1.526
C18-C3: 1.528
N13:C8: 1.336

angle: value (degrees)
C1-O2-C3: 116.6
O2-C3-S4: 111.7
O2-C3-C14: 105.3
O2-C3-C18: 113.3
S4-C3-C14: 110.4
S4-C3-C18: 105.8
C14-C3-C18: 110.4
C3-S4-C5: 100.1
S4-C5-C6: 109.6
C5-C6-O7: 111.7
C5-C6-C8: 111.1
O7-C6-C8: 112.3
C6-C8-C9: 122.5
C6-C8-N13: 116.1